Relaxed molecules: computed positions (Å); atoms in no particular order

atom x y z
H1 -0.016 1.100 3.115
C2 0.661 0.285 2.871
O3 0.876 -2.868 -0.167
H4 1.578 0.380 3.447
C5 -0.768 2.270 -0.984
H6 -0.073 -2.890 -1.943
H7 0.202 -0.685 3.056
H8 -0.523 -1.202 0.775
H9 1.508 -2.293 0.293
H10 -0.615 2.659 1.104
H11 -0.732 3.251 -1.441
H12 0.030 1.353 -2.681
C13 -0.334 1.212 -1.670
H14 1.828 -0.564 -1.407
S15 1.177 0.380 1.154
H16 -2.436 0.353 0.281
C17 0.847 -2.477 -1.525
H18 -1.770 0.638 1.872
C19 -1.554 0.722 0.809
C20 -0.295 -0.200 -1.135
H21 -1.209 -0.714 -1.467
O22 2.169 -0.731 1.004
H23 0.839 -0.810 -2.831
C24 0.877 -0.972 -1.751
H25 -2.244 2.737 0.484
C26 -1.311 2.174 0.411
H27 1.683 -2.925 -2.072
C28 -0.393 -0.186 0.401

Bonds of each atom but hydrogen, with their lengths:
C2: H1 1.087, H4 1.087, H7 1.089, S15 1.795
O3: H9 0.970, C17 1.413
C5: H11 1.083, C13 1.334, C26 1.500
C13: C5 1.334, H12 1.084, C20 1.510
S15: C2 1.795, O22 1.497, C28 1.831
C17: O3 1.413, H6 1.092, C24 1.522, H27 1.095
C19: H16 1.092, H18 1.088, C26 1.525, C28 1.529
C20: C13 1.510, H21 1.100, C24 1.533, C28 1.539
O22: S15 1.497
C24: H14 1.091, C17 1.522, C20 1.533, H23 1.093
C26: C5 1.500, H10 1.095, C19 1.525, H25 1.092
C28: H8 1.090, S15 1.831, C19 1.529, C20 1.539

Double bonds: C5=C13, S15=O22

SMILES: C[S@@](=O)[C@H]1CCC=C[C@H]1CCO

Atoms in the order of the SMILES: C2, S15, O22, C28, C19, C26, C5, C13, C20, C24, C17, O3

---

atom x y z
C1 0.650 4.682 0.526
S2 0.518 -0.792 1.017
H3 -1.637 -1.943 -0.751
H4 1.037 -4.809 -1.374
H5 0.840 -1.295 -1.310
C6 0.849 2.111 -0.586
H7 -2.652 -2.135 2.179
H8 1.683 -3.473 0.541
O9 -2.487 -3.432 0.498
H10 0.287 3.062 -2.426
H11 1.469 1.514 1.390
C12 0.327 -4.138 -0.912
C13 1.034 3.603 1.314
C14 -2.778 -2.165 1.104
H15 1.048 0.809 -2.300
H16 0.570 5.670 0.956
C17 1.136 2.330 0.766
C18 0.678 -3.406 0.144
C19 -0.231 -2.454 0.861
C20 0.385 4.482 -0.826
H21 0.097 5.315 -1.452
C22 0.771 -0.421 -0.672
H23 -0.332 -2.769 1.903
C24 0.491 3.213 -1.374
H25 -3.649 -1.660 0.710
H26 1.263 3.752 2.360
C27 0.908 0.796 -1.225
C28 -1.601 -2.334 0.260
H29 -0.672 -4.110 -1.323

Bonds of each atom but hydrogen, with their lengths:
C1: C13 1.390, H16 1.080, C20 1.392
S2: C19 1.830, C22 1.748
C6: C17 1.399, C24 1.401, C27 1.463
O9: C14 1.434, C28 1.431
C12: H4 1.081, C18 1.332, H29 1.081
C13: C1 1.390, C17 1.390, H26 1.081
C14: H7 1.083, O9 1.434, H25 1.081, C28 1.458
C17: C6 1.399, H11 1.080, C13 1.390
C18: H8 1.083, C12 1.332, C19 1.499
C19: S2 1.830, C18 1.499, H23 1.093, C28 1.501
C20: C1 1.392, H21 1.081, C24 1.386
C22: S2 1.748, H5 1.084, C27 1.344
C24: C6 1.401, H10 1.082, C20 1.386
C27: C6 1.463, H15 1.084, C22 1.344
C28: H3 1.085, O9 1.431, C14 1.458, C19 1.501

Double bonds: C12=C18, C22=C27
Aromatic bonds: C1:C13, C1:C20, C6:C17, C6:C24, C13:C17, C20:C24

SMILES: C=C[C@@H](S/C=C\c1ccccc1)[C@@H]1CO1

Atoms in the order of the SMILES: C12, C18, C19, S2, C22, C27, C6, C24, C20, C1, C13, C17, C28, C14, O9